## Bond lengths and angles, computed (gas phase, atoms numbered as in the SMILES, hydrogens last)

### C1C[C@@H]2NN[C@@H]3CC[C@]23C1

bond: length (Å)
- C1-C2: 1.563
- C2-C3: 1.515
- C3-N4: 1.454
- N4-N5: 1.494
- N5-C6: 1.484
- C6-C7: 1.543
- C7-C8: 1.545
- C8-C9: 1.556
- C9-C10: 1.513
- C10-C1: 1.562
- C9-C3: 1.508
- C9-C6: 1.545

angle: value (degrees)
- C2-C1-C10: 106.9
- C1-C2-C3: 101.4
- C2-C3-N4: 124.3
- C2-C3-C9: 102.7
- N4-C3-C9: 102.6
- C3-N4-N5: 99.4
- N4-N5-C6: 106.3
- N5-C6-C7: 115.3
- N5-C6-C9: 103.1
- C7-C6-C9: 89.7
- C6-C7-C8: 89.7
- C7-C8-C9: 89.3
- C8-C9-C10: 115.3
- C8-C9-C3: 114.8

### C1C[C@@H]2NSC[C@@H]12

bond: length (Å)
- C1-C2: 1.566
- C2-C3: 1.543
- C3-N4: 1.454
- N4-S5: 1.758
- S5-C6: 1.890
- C6-C7: 1.504
- C7-C1: 1.553
- C7-C3: 1.512

angle: value (degrees)
- C2-C1-C7: 86.2
- C1-C2-C3: 84.9
- C2-C3-N4: 133.7
- C2-C3-C7: 88.5
- N4-C3-C7: 109.0
- C3-N4-S5: 100.5
- N4-S5-C6: 98.1
- S5-C6-C7: 99.7
- C6-C7-C1: 137.2
- C6-C7-C3: 106.0
- C1-C7-C3: 86.4

### C1C[C@@H]2O[C@@H]2[C@@H]2COCC[C@@H]2N1

bond: length (Å)
- C1-C2: 1.533
- C2-C3: 1.507
- C3-O4: 1.436
- O4-C5: 1.435
- C5-C6: 1.513
- C6-C7: 1.527
- C7-O8: 1.410
- O8-C9: 1.418
- C9-C10: 1.516
- C10-C11: 1.524
- C11-N12: 1.460
- N12-C1: 1.456
- C5-C3: 1.466
- C11-C6: 1.543

angle: value (degrees)
- C2-C1-N12: 115.0
- C1-C2-C3: 117.9
- C2-C3-O4: 117.3
- C2-C3-C5: 125.9
- O4-C3-C5: 59.2
- C3-O4-C5: 61.4
- O4-C5-C6: 119.7
- O4-C5-C3: 59.3
- C6-C5-C3: 123.4
- C5-C6-C7: 111.3
- C5-C6-C11: 115.1
- C7-C6-C11: 108.5
- C6-C7-O8: 112.5
- C7-O8-C9: 110.3